Relaxed molecules, calculated positions (Å). Atoms in the order of the SMILES, hydrogens last

CC(=O)N/C(=C/CF)C1CC1

Double bonds: C2=O3, C5=C6

Angles: C1–C2–O3 122°, C1–C2–N4 114°, O3–C2–N4 124°, C2–N4–C5 129°, N4–C5–C6 124°, N4–C5–C9 111°, C6–C5–C9 125°, C5–C6–C7 123°, C6–C7–F8 109°, C5–C9–C10 119°, C5–C9–C11 121°, C10–C9–C11 60°, C9–C10–C11 60°, C9–C11–C10 60°

C1: at (0.323, 3.554, 0.168)
C2: at (0.314, 2.200, 0.840)
O3: at (0.319, 2.071, 2.047)
N4: at (0.273, 1.148, -0.041)
C5: at (0.222, -0.232, 0.226)
C6: at (0.204, -0.751, 1.464)
C7: at (0.227, -2.212, 1.737)
F8: at (1.418, -2.545, 2.389)
C9: at (0.240, -1.033, -1.033)
C10: at (-0.770, -0.733, -2.117)
C11: at (-0.845, -2.020, -1.348)
H12: at (0.725, 4.281, 0.866)
H13: at (0.913, 3.556, -0.747)
H14: at (-0.699, 3.838, -0.079)
H15: at (0.258, 1.385, -1.018)
H16: at (0.217, -0.089, 2.315)
H17: at (-0.581, -2.503, 2.408)
H18: at (0.181, -2.811, 0.832)
H19: at (1.231, -1.291, -1.385)
H20: at (-1.528, 0.006, -1.902)
H21: at (-0.436, -0.768, -3.142)
H22: at (-0.565, -2.934, -1.849)
H23: at (-1.643, -2.115, -0.629)

CC(=O)C[C@@H](O)C(=O)Cc1ccc([N+](=O)[O-])cc1

Double bonds: C2=O3, C7=O8, N14=O15
Aromatic bonds: C10:C11, C10:C18, C11:C12, C12:C13, C13:C17, C17:C18

Angles: C1–C2–O3 122°, C1–C2–C4 117°, O3–C2–C4 121°, C2–C4–C5 112°, C4–C5–O6 113°, C4–C5–C7 110°, O6–C5–C7 112°, C5–C7–O8 121°, C5–C7–C9 117°, O8–C7–C9 122°, C7–C9–C10 110°, C9–C10–C11 121°, C9–C10–C18 120°, C11–C10–C18 119°, C10–C11–C12 121°, C11–C12–C13 118°, C12–C13–N14 119°, C12–C13–C17 122°, N14–C13–C17 119°, C13–N14–O15 118°, C13–N14–O16 118°, O15–N14–O16 125°, C13–C17–C18 118°, C10–C18–C17 121°

C1: at (2.782, -2.421, 0.861)
C2: at (2.008, -1.143, 0.984)
O3: at (1.609, -0.534, 0.010)
C4: at (1.734, -0.635, 2.383)
C5: at (0.590, 0.365, 2.405)
O6: at (0.874, 1.546, 1.693)
C7: at (-0.707, -0.299, 1.936)
O8: at (-0.868, -1.495, 2.047)
C9: at (-1.772, 0.595, 1.334)
C10: at (-1.575, 0.686, -0.161)
C11: at (-1.252, 1.899, -0.767)
C12: at (-1.050, 1.976, -2.138)
C13: at (-1.170, 0.817, -2.888)
N14: at (-0.952, 0.886, -4.337)
O15: at (-0.662, 1.973, -4.816)
O16: at (-1.072, -0.147, -4.979)
C17: at (-1.487, -0.406, -2.317)
C18: at (-1.689, -0.462, -0.946)
H19: at (3.654, -2.408, 1.515)
H20: at (2.142, -3.240, 1.193)
H21: at (3.079, -2.584, -0.169)
H22: at (2.643, -0.152, 2.750)
H23: at (1.522, -1.479, 3.039)
H24: at (0.406, 0.674, 3.439)
H25: at (1.111, 1.260, 0.801)
H26: at (-2.735, 0.137, 1.556)
H27: at (-1.723, 1.590, 1.772)
H28: at (-1.149, 2.787, -0.159)
H29: at (-0.801, 2.905, -2.625)
H30: at (-1.566, -1.282, -2.940)
H31: at (-1.923, -1.408, -0.476)

Clc1ccc(C2C=CNC=C2)cc1

Double bonds: C7=C8, C10=C11
Aromatic bonds: C2:C3, C2:C13, C3:C4, C4:C5, C5:C12, C12:C13

Angles: Cl1–C2–C3 120°, Cl1–C2–C13 119°, C3–C2–C13 121°, C2–C3–C4 119°, C3–C4–C5 121°, C4–C5–C6 121°, C4–C5–C12 119°, C6–C5–C12 120°, C5–C6–C7 111°, C5–C6–C11 111°, C7–C6–C11 109°, C6–C7–C8 123°, C7–C8–N9 122°, C8–N9–C10 117°, N9–C10–C11 122°, C6–C11–C10 123°, C5–C12–C13 121°, C2–C13–C12 119°

Cl1: at (1.837, -3.985, -2.411)
C2: at (1.089, -2.761, -1.438)
C3: at (0.294, -3.132, -0.365)
C4: at (-0.294, -2.138, 0.412)
C5: at (-0.097, -0.790, 0.129)
C6: at (-0.729, 0.296, 0.983)
C7: at (-1.666, 1.157, 0.173)
C8: at (-1.369, 2.414, -0.175)
N9: at (-0.192, 3.038, 0.219)
C10: at (0.554, 2.425, 1.221)
C11: at (0.325, 1.169, 1.618)
C12: at (0.707, -0.446, -0.959)
C13: at (1.302, -1.421, -1.745)
H14: at (0.141, -4.178, -0.145)
H15: at (-0.916, -2.422, 1.252)
H16: at (-1.297, -0.214, 1.768)
H17: at (-2.590, 0.723, -0.182)
H18: at (-2.027, 3.012, -0.789)
H19: at (-0.163, 4.039, 0.172)
H20: at (1.340, 3.030, 1.648)
H21: at (0.953, 0.743, 2.386)
H22: at (0.869, 0.600, -1.189)
H23: at (1.926, -1.158, -2.586)

O=[N+]([O-])C[C@@H](O)[C@H](O)B(O)O

Double bond: O1=N2

Angles: O1–N2–O3 125°, O1–N2–C4 119°, O3–N2–C4 117°, N2–C4–C5 112°, C4–C5–O6 111°, C4–C5–C7 111°, O6–C5–C7 106°, C5–C7–O8 109°, C5–C7–B9 115°, O8–C7–B9 106°, C7–B9–O10 120°, C7–B9–O11 120°, O10–B9–O11 121°

O1: at (3.103, -0.325, 0.467)
N2: at (2.614, -0.434, -0.653)
O3: at (3.207, -0.843, -1.632)
C4: at (1.184, -0.028, -0.854)
C5: at (0.488, 0.280, 0.452)
O6: at (1.033, 1.440, 1.061)
C7: at (-0.987, 0.592, 0.219)
O8: at (-1.562, 1.061, 1.437)
B9: at (-1.875, -0.644, -0.237)
O10: at (-2.944, -1.009, 0.505)
O11: at (-1.554, -1.326, -1.371)
H12: at (1.227, 0.853, -1.492)
H13: at (0.718, -0.844, -1.399)
H14: at (0.580, -0.572, 1.131)
H15: at (1.918, 1.209, 1.355)
H16: at (-1.034, 1.387, -0.538)
H17: at (-0.929, 1.676, 1.823)
H18: at (-3.015, -0.431, 1.273)
H19: at (-2.172, -2.040, -1.547)